Conformers (computed, isolated molecules, atoms numbered as in the SMILES, hydrogens last, from a machine-learned potential, ±0.1 kcal/mol)

C[P@@](CC=O)C[C@@H](Cl)O[C@]1(S[C@@H]2CCCN2)S[C@@H]1C(F)(F)F

conformer: shape, relative energy (kcal/mol)
1: C1-P2-C3-C4 39°; P2-C3-C4-O5 89°; C1-P2-C6-C7 56°; P2-C6-C7-Cl8 56°; C6-C7-O9-C10 128°, 0.00
2: C1-P2-C3-C4 176°; P2-C3-C4-O5 -96°; C1-P2-C6-C7 174°; P2-C6-C7-Cl8 -179°; C6-C7-O9-C10 180°, 1.87
3: C1-P2-C3-C4 -73°; P2-C3-C4-O5 8°; C1-P2-C6-C7 161°; P2-C6-C7-Cl8 66°; C6-C7-O9-C10 134°, 2.10
4: C1-P2-C3-C4 -76°; P2-C3-C4-O5 101°; C1-P2-C6-C7 -42°; P2-C6-C7-Cl8 94°; C6-C7-O9-C10 160°, 2.88
5: C1-P2-C3-C4 -74°; P2-C3-C4-O5 10°; C1-P2-C6-C7 68°; P2-C6-C7-Cl8 62°; C6-C7-O9-C10 132°, 3.00

C[P@@](CCC[C@@H]1CCCN1C#N)[C@@H](NO)OC(=O)c1ncsn1

1: C1-P2-C3-C4 22°; P2-C3-C4-C5 -174°; C3-C4-C5-C6 -73°; C4-C5-C6-C7 76°; C1-P2-C13-N14 -173°, 0.00
2: C1-P2-C3-C4 -74°; P2-C3-C4-C5 -178°; C3-C4-C5-C6 177°; C4-C5-C6-C7 -75°; C1-P2-C13-N14 79°, 0.41
3: C1-P2-C3-C4 -65°; P2-C3-C4-C5 -61°; C3-C4-C5-C6 -177°; C4-C5-C6-C7 -67°; C1-P2-C13-N14 -166°, 0.95
4: C1-P2-C3-C4 173°; P2-C3-C4-C5 -180°; C3-C4-C5-C6 -64°; C4-C5-C6-C7 -64°; C1-P2-C13-N14 -48°, 1.84
5: C1-P2-C3-C4 -176°; P2-C3-C4-C5 72°; C3-C4-C5-C6 -179°; C4-C5-C6-C7 -73°; C1-P2-C13-N14 -41°, 2.75